Calculated positions (Å) and forces (kcal/mol/Å, ±0.2), distorted molecules. Atoms in the order of the SMILES, hydrogens last

CC(=O)C[SiH2]C(=O)O

Energy above the relaxed shape: 13.9 kcal/mol

16
positions, forces
C 0.467 -1.955 -1.128 45.0 -1.3 -90.4
C 1.035 -0.693 -0.642 18.0 50.2 -2.3
O 1.534 0.178 -1.361 -11.9 -27.2 9.6
C 0.940 -0.405 0.824 -14.6 -11.3 29.7
Si 0.185 1.290 1.140 -46.1 -53.6 15.7
C -1.450 1.244 0.065 -14.1 -26.9 20.1
O -1.981 0.202 -0.310 21.2 25.6 1.6
O -2.116 2.412 0.011 65.5 15.8 27.5
H 0.952 -2.785 -0.653 -1.7 -12.0 8.3
H 0.717 -1.992 -2.289 -12.4 -2.3 54.5
H -0.578 -1.957 -1.045 -33.2 -3.1 11.3
H 1.916 -0.407 1.318 3.8 0.1 -7.1
H 0.350 -1.181 1.365 6.0 11.6 -9.3
H 1.003 2.310 0.745 32.1 43.9 -13.1
H -0.252 1.377 2.606 5.8 1.9 -21.3
H -2.890 2.254 -0.451 -63.4 -11.3 -34.9

C[Si](C)(C)/C=N/CS(C)(=O)=O

Energy above the relaxed shape: 25.9 kcal/mol

26
positions, forces
C 1.220 1.509 -2.802 -26.2 -115.9 17.9
Si 0.844 1.304 -0.938 21.5 12.9 -29.9
C -0.615 2.249 -0.481 -81.8 -28.1 -0.2
C 2.340 1.855 0.002 -23.0 31.8 54.5
C 0.557 -0.477 -0.570 -55.4 -54.1 14.8
N -0.618 -0.988 -0.228 40.5 58.1 -13.4
C -0.693 -2.357 0.144 28.5 17.2 -19.0
S -0.818 -2.491 1.868 4.9 -48.6 70.1
C -2.266 -1.603 2.276 -53.6 -8.1 23.3
O 0.290 -1.809 2.523 -20.4 -15.3 -21.4
O -1.080 -3.916 2.142 14.3 46.3 -11.5
H 0.317 1.094 -3.383 31.8 18.9 14.9
H 2.101 0.816 -3.023 -24.0 24.1 1.3
H 1.432 2.473 -3.036 14.4 65.3 -20.7
H -1.573 1.872 -1.018 38.0 6.2 10.2
H -0.629 3.274 -0.703 10.3 34.8 -7.7
H -0.963 2.152 0.549 11.7 -1.1 5.0
H 3.237 1.325 -0.230 13.8 -8.9 -1.2
H 2.509 2.955 -0.182 -2.6 -24.8 3.1
H 2.101 1.762 1.153 15.0 2.2 -48.9
H 1.364 -1.207 -0.650 10.7 -1.0 0.8
H -1.607 -2.745 -0.233 -12.5 -19.3 -11.6
H 0.227 -2.893 -0.116 -7.2 -11.2 -0.4
H -2.102 -0.590 1.947 -4.2 8.0 -7.0
H -2.385 -1.562 3.422 9.3 -9.6 -41.6
H -3.233 -2.075 1.809 46.5 20.2 18.6

Cc1ccc(-c2ccco2)[nH]1

Energy above the relaxed shape: 10.3 kcal/mol

20
positions, forces
C 0.384 -2.667 -2.198 -0.1 -1.8 2.8
C 0.102 -1.927 -0.938 17.0 35.9 -51.9
C -0.258 -2.269 0.281 -29.9 -175.6 57.7
C -0.414 -1.240 1.154 -0.7 51.5 17.5
C -0.118 -0.128 0.396 1.8 15.2 -1.9
C -0.095 1.274 0.725 0.5 0.4 -1.8
C -0.354 1.983 1.858 -0.2 -0.5 0.5
C -0.150 3.359 1.526 -0.2 1.1 0.9
C 0.217 3.387 0.224 0.3 -0.7 -0.8
O 0.257 2.122 -0.287 0.0 1.2 0.5
N 0.193 -0.562 -0.869 3.6 17.5 -7.8
H -0.285 -2.360 -3.002 -0.3 0.2 0.4
H 0.245 -3.732 -2.034 0.0 -0.5 0.0
H 1.410 -2.510 -2.536 -0.7 0.1 0.8
H -0.430 -3.402 0.578 8.7 58.0 -15.2
H -0.698 -1.235 2.191 0.1 -3.6 -1.5
H -0.653 1.574 2.806 0.0 0.0 0.0
H -0.261 4.212 2.172 0.1 -0.5 -0.3
H 0.474 4.175 -0.458 -0.1 0.2 -0.2
H 0.451 0.050 -1.620 0.0 2.0 0.2